Bond lengths and angles, computed (gas phase, atoms numbered as in the SMILES, hydrogens last):

CS[C@H]1C=C[C@H](Br)C=C1

bond	length (Å)
C1-S2	1.799
S2-C3	1.834
C3-C4	1.491
C4=C5	1.335
C5-C6	1.485
C6-Br7	1.991
C6-C8	1.485
C8=C9	1.335
C9-C3	1.491
C1-H10	1.088
C1-H11	1.088
C1-H12	1.087
C3-H13	1.093
C4-H14	1.082
C5-H15	1.082
C6-H16	1.087
C8-H17	1.082
C9-H18	1.082

angle	value (degrees)
C1-S2-C3	100.1
S2-C3-C4	110.3
S2-C3-C9	110.3
C4-C3-C9	113.4
C3-C4-C5	123.3
C4-C5-C6	122.6
C5-C6-Br7	108.2
C5-C6-C8	114.5
Br7-C6-C8	108.0
C6-C8-C9	122.6
C8-C9-C3	123.3

CS[C@H]1C=C[C@@H](C(F)F)C=C1

bond	length (Å)
C1-S2	1.799
S2-C3	1.834
C3-C4	1.492
C4=C5	1.334
C5-C6	1.500
C6-C7	1.517
C7-F8	1.360
C7-F9	1.360
C6-C10	1.500
C10=C11	1.334
C11-C3	1.492
C1-H12	1.087
C1-H13	1.088
C1-H14	1.088
C3-H15	1.093
C4-H16	1.082
C5-H17	1.082
C6-H18	1.096
C7-H19	1.090
C10-H20	1.082
C11-H21	1.082

angle	value (degrees)
C1-S2-C3	100.2
S2-C3-C4	110.7
S2-C3-C11	110.6
C4-C3-C11	113.1
C3-C4-C5	123.5
C4-C5-C6	123.3
C5-C6-C7	110.1
C5-C6-C10	112.8
C7-C6-C10	110.2
C6-C7-F8	110.0
C6-C7-F9	110.1
F8-C7-F9	106.7
C6-C10-C11	123.3
C10-C11-C3	123.5

CS[C@H]1C=C[C@H](CN)C=C1

bond	length (Å)
C1-S2	1.799
S2-C3	1.834
C3-C4	1.494
C4=C5	1.334
C5-C6	1.497
C6-C7	1.547
C7-N8	1.453
C6-C9	1.497
C9=C10	1.334
C10-C3	1.494
C1-H11	1.088
C1-H12	1.087
C1-H13	1.088
C3-H14	1.093
C4-H15	1.083
C5-H16	1.085
C6-H17	1.097
C7-H18	1.091
C7-H19	1.091
N8-H20	1.013
N8-H21	1.013
C9-H22	1.085
C10-H23	1.083

angle	value (degrees)
C1-S2-C3	100.0
S2-C3-C4	110.4
S2-C3-C10	110.4
C4-C3-C10	113.1
C3-C4-C5	123.2
C4-C5-C6	124.1
C5-C6-C7	110.2
C5-C6-C9	112.1
C7-C6-C9	110.2
C6-C7-N8	115.7
C6-C9-C10	124.1
C9-C10-C3	123.1

CS[C@H]1C=C[C@@H](Cc2ccccc2)C=C1

bond	length (Å)
C1-S2	1.800
S2-C3	1.829
C3-C4	1.495
C4=C5	1.334
C5-C6	1.498
C6-C7	1.546
C7-C8	1.503
C8:C9	1.395
C9:C10	1.391
C10:C11	1.391
C11:C12	1.391
C12:C13	1.391
C6-C14	1.498
C14=C15	1.334
C15-C3	1.495
C13:C8	1.395
C1-H16	1.088
C1-H17	1.087
C1-H18	1.087
C3-H19	1.094
C4-H20	1.083
C5-H21	1.085
C6-H22	1.098
C7-H23	1.092
C7-H24	1.092
C9-H25	1.082
C10-H26	1.081
C11-H27	1.081
C12-H28	1.081
C13-H29	1.083
C14-H30	1.085
C15-H31	1.083

angle	value (degrees)
C1-S2-C3	100.2
S2-C3-C4	111.3
S2-C3-C15	111.4
C4-C3-C15	112.8
C3-C4-C5	123.4
C4-C5-C6	124.2
C5-C6-C7	112.3
C5-C6-C14	111.8
C7-C6-C14	112.3
C6-C7-C8	114.6
C7-C8-C9	120.8
C7-C8-C13	120.8
C9-C8-C13	118.4
C8-C9-C10	120.9

CS[C@H]1C=C[C@H](Cc2ccccc2)C=C1

bond	length (Å)
C1-S2	1.799
S2-C3	1.836
C3-C4	1.492
C4=C5	1.334
C5-C6	1.498
C6-C7	1.546
C7-C8	1.503
C8:C9	1.394
C9:C10	1.391
C10:C11	1.390
C11:C12	1.391
C12:C13	1.390
C6-C14	1.499
C14=C15	1.334
C15-C3	1.493
C13:C8	1.396
C1-H16	1.088
C1-H17	1.087
C1-H18	1.088
C3-H19	1.093
C4-H20	1.082
C5-H21	1.085
C6-H22	1.098
C7-H23	1.091
C7-H24	1.092
C9-H25	1.083
C10-H26	1.081
C11-H27	1.081
C12-H28	1.081
C13-H29	1.083
C14-H30	1.084
C15-H31	1.083

angle	value (degrees)
C1-S2-C3	99.9
S2-C3-C4	110.4
S2-C3-C15	110.4
C4-C3-C15	113.0
C3-C4-C5	123.0
C4-C5-C6	124.1
C5-C6-C7	109.7
C5-C6-C14	112.1
C7-C6-C14	111.3
C6-C7-C8	113.1
C7-C8-C9	121.1
C7-C8-C13	120.4
C9-C8-C13	118.5
C8-C9-C10	120.9

CS[C@H]1C=C[C@@H](Cl)C=C1

bond	length (Å)
C1-S2	1.800
S2-C3	1.834
C3-C4	1.491
C4=C5	1.334
C5-C6	1.489
C6-Cl7	1.826
C6-C8	1.489
C8=C9	1.334
C9-C3	1.491
C1-H10	1.087
C1-H11	1.087
C1-H12	1.087
C3-H13	1.092
C4-H14	1.082
C5-H15	1.082
C6-H16	1.088
C8-H17	1.082
C9-H18	1.082

angle	value (degrees)
C1-S2-C3	100.1
S2-C3-C4	110.3
S2-C3-C9	110.3
C4-C3-C9	113.4
C3-C4-C5	123.2
C4-C5-C6	122.7
C5-C6-Cl7	108.8
C5-C6-C8	114.2
Cl7-C6-C8	108.8
C6-C8-C9	122.7
C8-C9-C3	123.2